**Conformers of N#C[C@@](N)(CCC(=O)O)c1ccccc1 (calculated, isolated molecules, atoms numbered as in the SMILES, hydrogens last, ±0.4 kJ/mol)**

| conformer | shape | ΔE (kJ/mol) |
| --- | --- | --- |
| 1 | C2-C3-N4-H16 -55°; C2-C3-C5-C6 -174°; C3-C5-C6-C7 82°; C5-C6-C7-O8 22°; C6-C7-O9-H22 -177° | 0.0 |
| 2 | C2-C3-N4-H16 58°; C2-C3-C5-C6 60°; C3-C5-C6-C7 -179°; C5-C6-C7-O8 2°; C6-C7-O9-H22 -180° | 1.3 |
| 3 | C2-C3-N4-H16 171°; C2-C3-C5-C6 -67°; C3-C5-C6-C7 -83°; C5-C6-C7-O8 -17°; C6-C7-O9-H22 178° | 5.0 |
| 4 | C2-C3-N4-H16 -62°; C2-C3-C5-C6 179°; C3-C5-C6-C7 68°; C5-C6-C7-O8 -136°; C6-C7-O9-H22 178° | 5.0 |
| 5 | C2-C3-N4-H16 -68°; C2-C3-C5-C6 -78°; C3-C5-C6-C7 53°; C5-C6-C7-O8 -99°; C6-C7-O9-H22 -173° | 6.5 |